# Proton affinities (computed, gas phase, 298.15 K, ±2 kJ/mol)

## OB(O)C1CCCC1COc1ccnnc1

ion formed: atom, proton affinity (kJ/mol)
OB(O)C1CCCC1COc1cc[nH+]nc1: N, 966.7
OB(O)C1CCCC1COc1ccn[nH+]c1: N, 949.1
OB(O)C1CCCC1C[OH+]c1ccnnc1: O, 813.0
OB([OH2+])C1CCCC1COc1ccnnc1: O, 777.3

## C=CC1CCCC(OC(C)=O)C1

C=CC1CCCC(OC(C)=[OH+])C1: O, 848.5
C=CC1CCCC([OH+]C(C)=O)C1: O, 776.9